## Computed electron affinities of radicals (isolated molecules, 298.15 K, from a machine-learned potential, ±0.4 kcal/mol)

{"radical": "OCC[N]CC1CC1", "anion": "OCC[N-]CC1CC1", "electron_affinity_kcal_per_mol": 30.5}
{"radical": "OC[N]CC1CC1", "anion": "OC[N-]CC1CC1", "electron_affinity_kcal_per_mol": 31.2}
{"radical": "OCC[N]CO", "anion": "OCC[N-]CO", "electron_affinity_kcal_per_mol": 40.0}
{"radical": "OCC[N]CC(F)(F)F", "anion": "OCC[N-]CC(F)(F)F", "electron_affinity_kcal_per_mol": 42.0}
{"radical": "[O]CNCC1CC1", "anion": "[O-]CNCC1CC1", "electron_affinity_kcal_per_mol": 47.0}
{"radical": "[O]CCNCC1CC1", "anion": "[O-]CCNCC1CC1", "electron_affinity_kcal_per_mol": 48.5}
{"radical": "[O]CCNCS", "anion": "[O-]CCNCS", "electron_affinity_kcal_per_mol": 50.2}
{"radical": "[O]CCNCF", "anion": "[O-]CCNCF", "electron_affinity_kcal_per_mol": 50.7}
{"radical": "[O]CCNCC(F)(F)F", "anion": "[O-]CCNCC(F)(F)F", "electron_affinity_kcal_per_mol": 55.2}
{"radical": "OCCNC[S]", "anion": "OCCNC[S-]", "electron_affinity_kcal_per_mol": 58.7}
{"radical": "[O]CNCCO", "anion": "[O-]CNCCO", "electron_affinity_kcal_per_mol": 60.4}
{"radical": "[O]CCNCO", "anion": "[O-]CCNCO", "electron_affinity_kcal_per_mol": 62.6}
{"radical": "O=[N+]([O-])C[N]C[N+](=O)[O-]", "anion": "O=[N+]([O-])C[N-]C[N+](=O)[O-]", "electron_affinity_kcal_per_mol": 74.8}